**Electron affinities of radicals, calculated (isolated molecules, 298.15 K, machine-learned potential, ±0.6 kcal/mol)**

radical: anion; electron affinity (kcal/mol)
C#Cc1cc(C(=O)O)ccc1C[O]: C#Cc1cc(C(=O)O)ccc1C[O-]; 57.2
[C]#Cc1cc(N(C)C)ccc1F: [C-]#Cc1cc(N(C)C)ccc1F; 74.4
[C]#Cc1cc(C(=O)O)ccc1Cc1ccccc1: [C-]#Cc1cc(C(=O)O)ccc1Cc1ccccc1; 82.8
[C]#Cc1cc(C#N)ccc1C(C)(C)C: [C-]#Cc1cc(C#N)ccc1C(C)(C)C; 85.8
C#Cc1cc(C([O])=O)ccc1Cc1ccccc1: C#Cc1cc(C(=O)[O-])ccc1Cc1ccccc1; 86.5
[C]#Cc1cc(C(=O)O)ccc1CO: [C-]#Cc1cc(C(=O)O)ccc1CO; 87.0
C#Cc1cc(C([O])=O)ccc1CO: C#Cc1cc(C(=O)[O-])ccc1CO; 88.8